Electron affinities of radicals, computed (gas phase, 298.15 K, ±1.7 kJ/mol):

radical	anion	electron affinity (kJ/mol)
N#C[CH]N	N#C[CH-]N	91
N#CC[NH]	N#CC[NH-]	150
N#Cc1ccc(C[NH])cc1	N#Cc1ccc(C[NH-])cc1	143
[NH]CC(F)(F)F	[NH-]CC(F)(F)F	134